# Bonds broken and formed, computed (isolated molecules, 298.15 K, bond dissociation enthalpies in kJ/mol, ±1.9 kJ/mol)

O=C(CCCF)OO + [H][H] (hydrogen) -> CCC(=O)OO + CF (fluoromethane)
Broken: C-C in O=C(CCCF)OO 388, H-H in [H][H] (hydrogen) 435
Formed: C-H in CCC(=O)OO 428, C-H in CF (fluoromethane) 423
ΔH = 823 - 851 = -28 kJ/mol